Conformers, computed (isolated molecules, atoms numbered as in the SMILES, hydrogens last, from a machine-learned potential, ±0.1 kcal/mol)

OC(O)(Cc1ccccc1)C1CCC1

conformer: shape, energy above the lowest (kcal/mol)
1: H15-O1-C2-O3 67°; O1-C2-O3-H16 56°; O1-C2-C4-C5 52°; C2-C4-C5-C6 81°; O1-C2-C11-C12 51°, 0.00
2: H15-O1-C2-O3 -56°; O1-C2-O3-H16 -67°; O1-C2-C4-C5 69°; C2-C4-C5-C6 -82°; O1-C2-C11-C12 -169°, 0.85
3: H15-O1-C2-O3 68°; O1-C2-O3-H16 56°; O1-C2-C4-C5 68°; C2-C4-C5-C6 105°; O1-C2-C11-C12 66°, 0.93
4: H15-O1-C2-O3 51°; O1-C2-O3-H16 65°; O1-C2-C4-C5 -71°; C2-C4-C5-C6 -105°; O1-C2-C11-C12 -62°, 1.48
5: H15-O1-C2-O3 -74°; O1-C2-O3-H16 67°; O1-C2-C4-C5 -61°; C2-C4-C5-C6 -87°; O1-C2-C11-C12 -55°, 1.60

CC(=O)O[C@H]1C[C@H](C)OC1=O

1: C1-C2-O4-C5 179°; C2-O4-C5-C6 84°, 0.00
2: C1-C2-O4-C5 178°; C2-O4-C5-C6 82°, 0.08
3: C1-C2-O4-C5 -178°; C2-O4-C5-C6 -67°, 0.12
4: C1-C2-O4-C5 172°; C2-O4-C5-C6 149°, 0.19
5: C1-C2-O4-C5 -176°; C2-O4-C5-C6 -69°, 0.69

C#CC[C@H](C)OC(=O)CCC#N

1: C2-C3-C4-C5 -65°; C3-C4-O6-C7 -81°; C4-O6-C7-O8 1°; O6-C7-C9-C10 178°; C7-C9-C10-C11 -180°, 0.00
2: C2-C3-C4-C5 59°; C3-C4-O6-C7 -76°; C4-O6-C7-O8 -1°; O6-C7-C9-C10 -180°; C7-C9-C10-C11 180°, 0.03
3: C2-C3-C4-C5 -65°; C3-C4-O6-C7 -156°; C4-O6-C7-O8 1°; O6-C7-C9-C10 -177°; C7-C9-C10-C11 180°, 0.11
4: C2-C3-C4-C5 -64°; C3-C4-O6-C7 -156°; C4-O6-C7-O8 1°; O6-C7-C9-C10 -155°; C7-C9-C10-C11 69°, 0.65
5: C2-C3-C4-C5 58°; C3-C4-O6-C7 -77°; C4-O6-C7-O8 -1°; O6-C7-C9-C10 -163°; C7-C9-C10-C11 69°, 0.66

Nc1ccc(C(=O)N[C@H]2CC[C@H](OC(F)(F)F)C2)cc1

1: H21-N1-C2-C3 -25°; C4-C5-C6-O7 -20°; C5-C6-N8-C9 -179°; C6-N8-C9-C10 -58°; C11-C12-O13-C14 67°, 0.00
2: H21-N1-C2-C3 158°; C4-C5-C6-O7 -160°; C5-C6-N8-C9 179°; C6-N8-C9-C10 -64°; C11-C12-O13-C14 156°, 0.12
3: H21-N1-C2-C3 158°; C4-C5-C6-O7 -19°; C5-C6-N8-C9 -177°; C6-N8-C9-C10 -67°; C11-C12-O13-C14 94°, 0.16
4: H21-N1-C2-C3 -158°; C4-C5-C6-O7 -20°; C5-C6-N8-C9 -178°; C6-N8-C9-C10 -66°; C11-C12-O13-C14 93°, 0.23
5: H21-N1-C2-C3 25°; C4-C5-C6-O7 -20°; C5-C6-N8-C9 -173°; C6-N8-C9-C10 174°; C11-C12-O13-C14 99°, 0.50

O/N=C(/CC1CC1)c1ccc(C(F)(F)F)cc1

1: H18-O1-N2-C3 177°; N2-C3-C4-C5 -117°; C3-C4-C5-C6 148°; N2-C3-C8-C9 -130°; C10-C11-C12-F13 -143°, 0.00
2: H18-O1-N2-C3 177°; N2-C3-C4-C5 -118°; C3-C4-C5-C6 147°; N2-C3-C8-C9 -128°; C10-C11-C12-F13 -134°, 0.03
3: H18-O1-N2-C3 -177°; N2-C3-C4-C5 110°; C3-C4-C5-C6 155°; N2-C3-C8-C9 -56°; C10-C11-C12-F13 41°, 0.11
4: H18-O1-N2-C3 178°; N2-C3-C4-C5 -109°; C3-C4-C5-C6 -84°; N2-C3-C8-C9 -126°; C10-C11-C12-F13 -22°, 0.12

CSNC(=O)O

1: C1-S2-N3-C4 -76°; S2-N3-C4-O5 2°; N3-C4-O6-H11 -179°, 0.00
2: C1-S2-N3-C4 -84°; S2-N3-C4-O5 -177°; N3-C4-O6-H11 -179°, 0.60
3: C1-S2-N3-C4 -86°; S2-N3-C4-O5 174°; N3-C4-O6-H11 -3°, 1.70
4: C1-S2-N3-C4 69°; S2-N3-C4-O5 0°; N3-C4-O6-H11 -13°, 6.75

11
CSNC(=O)O conformer 1, 0.00 kcal/mol
C 0.4272 1.5982 1.0427
S -0.5018 1.4727 -0.4900
N -0.8704 -0.1667 -0.5160
C 0.0459 -1.1232 -0.8510
O 1.2000 -0.9350 -1.1322
O -0.5345 -2.3457 -0.8090
H -0.1825 1.3076 1.8939
H 0.7045 2.6472 1.1380
H 1.3271 0.9922 0.9798
H -1.7766 -0.4782 -0.2128
H 0.1611 -2.9691 -1.0434

11
CSNC(=O)O conformer 2, 0.60 kcal/mol
C 1.4692 -0.6121 0.9987
S 0.0464 -1.4826 0.3302
N -0.3979 -0.4721 -0.9397
C -1.1775 0.6493 -0.8658
O -1.5059 1.2996 -1.8277
O -1.5206 0.9529 0.3988
H 1.1713 0.3602 1.3820
H 1.8344 -1.2266 1.8207
H 2.2496 -0.5107 0.2496
H -0.0940 -0.6950 -1.8719
H -2.0750 1.7372 0.3252

11
CSNC(=O)O conformer 3, 1.70 kcal/mol
C 1.7122 0.4811 -0.1010
S 0.8161 -1.0612 0.1598
N -0.6594 -0.7464 -0.5637
C -1.7427 -0.1229 0.0451
O -2.7357 0.1619 -0.5630
O -1.5899 0.1254 1.3516
H 1.8678 0.6545 -1.1620
H 2.6767 0.3571 0.3898
H 1.1806 1.3150 0.3497
H -0.7862 -0.9230 -1.5463
H -0.7396 -0.2416 1.6400

11
CSNC(=O)O conformer 4, 6.75 kcal/mol
C -1.8810 -0.1334 0.2213
S -0.8326 1.3261 0.2243
N 0.7059 0.6413 0.3272
C 1.2414 -0.0810 -0.7267
O 0.6913 -0.2759 -1.7695
O 2.4797 -0.5718 -0.4779
H -2.9027 0.2341 0.1363
H -1.7776 -0.6925 1.1478
H -1.6461 -0.7520 -0.6403
H 1.0652 0.4688 1.2513
H 2.8565 -0.1636 0.3062